Calculated conformers (isolated molecules, atoms numbered as in the SMILES, hydrogens last, machine-learned potential, ±0.4 kJ/mol)

CS(=O)(=O)c1ccc2c(CN)c[nH]c2c1:

conformer	shape	energy above the lowest (kJ/mol)
1	C1-S2-C5-C6 -83°; C8-C9-C10-N11 54°; C9-C10-N11-H23 61°	0.00
2	C1-S2-C5-C6 80°; C8-C9-C10-N11 163°; C9-C10-N11-H23 174°	0.41
3	C1-S2-C5-C6 -84°; C8-C9-C10-N11 163°; C9-C10-N11-H23 173°	0.63
4	C1-S2-C5-C6 -81°; C8-C9-C10-N11 70°; C9-C10-N11-H23 55°	1.69
5	C1-S2-C5-C6 -81°; C8-C9-C10-N11 -179°; C9-C10-N11-H23 59°	3.58

C#CCCC(=O)SCc1ccc(C)cc1:

conformer	shape	energy above the lowest (kJ/mol)
1	C2-C3-C4-C5 57°; C3-C4-C5-O6 58°; C4-C5-S7-C8 168°; C5-S7-C8-C9 -81°; S7-C8-C9-C10 -77°	0.00
2	C2-C3-C4-C5 -179°; C3-C4-C5-O6 2°; C4-C5-S7-C8 -180°; C5-S7-C8-C9 178°; S7-C8-C9-C10 89°	2.79
3	C2-C3-C4-C5 67°; C3-C4-C5-O6 44°; C4-C5-S7-C8 -178°; C5-S7-C8-C9 -178°; S7-C8-C9-C10 85°	3.50
4	C2-C3-C4-C5 67°; C3-C4-C5-O6 49°; C4-C5-S7-C8 -179°; C5-S7-C8-C9 -163°; S7-C8-C9-C10 89°	3.97
5	C2-C3-C4-C5 -61°; C3-C4-C5-O6 130°; C4-C5-S7-C8 -176°; C5-S7-C8-C9 86°; S7-C8-C9-C10 79°	5.27

O=C(Oc1nnn[nH]1)n1nc2cccc([C@@H](O)c3ncn[nH]3)c2n1:

conformer	shape	energy above the lowest (kJ/mol)
1	O1-C2-O3-C4 2°; C2-O3-C4-N5 178°; O1-C2-N9-N10 -175°; C14-C15-C16-O17 -6°; C15-C16-O17-H30 119°; hydrogen bond O17-H···N19 2.04 Å; hydrogen bond N22-H···N24 2.18 Å	0.00
2	O1-C2-O3-C4 2°; C2-O3-C4-N5 178°; O1-C2-N9-N10 2°; C14-C15-C16-O17 -6°; C15-C16-O17-H30 118°; hydrogen bond O17-H···N19 2.04 Å; hydrogen bond N22-H···N24 2.22 Å	0.82
3	O1-C2-O3-C4 1°; C2-O3-C4-N5 177°; O1-C2-N9-N10 -180°; C14-C15-C16-O17 138°; C15-C16-O17-H30 48°; hydrogen bond O17-H···N24 2.12 Å	11.31
4	O1-C2-O3-C4 -1°; C2-O3-C4-N5 -180°; O1-C2-N9-N10 -3°; C14-C15-C16-O17 121°; C15-C16-O17-H30 179°; hydrogen bond N22-H···N24 2.23 Å	14.32

CO/C=C/C=C/SC:

conformer	shape	energy above the lowest (kJ/mol)
1	C1-O2-C3-C4 0°; C3-C4-C5-C6 -180°; C5-C6-S7-C8 140°	0.00
2	C1-O2-C3-C4 -172°; C3-C4-C5-C6 -179°; C5-C6-S7-C8 -139°	7.93
3	C1-O2-C3-C4 1°; C3-C4-C5-C6 35°; C5-C6-S7-C8 -142°	10.00
4	C1-O2-C3-C4 172°; C3-C4-C5-C6 179°; C5-C6-S7-C8 180°	10.26
5	C1-O2-C3-C4 165°; C3-C4-C5-C6 -34°; C5-C6-S7-C8 142°	17.53